Relaxed molecules, calculated positions (nm). Atoms in the order of the SMILES, hydrogens last

C1: at (-0.2692, -0.0746, -0.3840)
C2: at (-0.2050, -0.0736, -0.2489)
O3: at (-0.2432, -0.1316, -0.1517)
O4: at (-0.0932, 0.0066, -0.2540)
C5: at (-0.0111, 0.0301, -0.1485)
O6: at (0.0801, 0.1162, -0.1854)
C7: at (-0.0170, -0.0246, -0.0238)
C8: at (0.0825, 0.0151, 0.0725)
O9: at (0.1728, 0.0966, 0.0458)
C10: at (0.0745, -0.0473, 0.2095)
C11: at (0.1793, 0.0044, 0.3061)
N12: at (0.1549, 0.1453, 0.3363)
H13: at (-0.1983, -0.1111, -0.4578)
H14: at (-0.2967, 0.0269, -0.4120)
H15: at (-0.3570, -0.1381, -0.3810)
H16: at (0.1376, 0.1287, -0.1037)
H17: at (-0.0937, -0.0946, 0.0027)
H18: at (0.0835, -0.1555, 0.1964)
H19: at (-0.0254, -0.0283, 0.2491)
H20: at (0.1713, -0.0520, 0.3989)
H21: at (0.2789, -0.0146, 0.2645)
H22: at (0.1808, 0.2010, 0.2559)
H23: at (0.2135, 0.1752, 0.4129)

Bonds of each atom but hydrogen, with their lengths:
C1: C2 0.1496, H13 0.1087, H14 0.1088, H15 0.1084
C2: C1 0.1496, O3 0.1195, O4 0.1377
O3: C2 0.1195
O4: C2 0.1377, C5 0.1357
C5: O4 0.1357, O6 0.1307, C7 0.1363
O6: C5 0.1307, H16 0.1007
C7: C5 0.1363, C8 0.1440, H17 0.1072
C8: C7 0.1440, O9 0.1245, C10 0.1508
O9: C8 0.1245
C10: C8 0.1508, C11 0.1516, H18 0.1094, H19 0.1091
C11: C10 0.1516, N12 0.1462, H20 0.1089, H21 0.1096
N12: C11 0.1462, H22 0.1012, H23 0.1010

Double bonds: C2=O3, C5=C7, C8=O9

C5=C7 E: O4 and C8 on opposite sides

SMILES: CC(=O)O/C(O)=C/C(=O)CCN

C1: at (0.2523, 0.2333, 0.0565)
C2: at (0.1409, 0.1592, 0.0560)
C3: at (0.1351, 0.0254, 0.1124)
C4: at (0.0250, -0.0512, 0.1179)
C5: at (-0.1095, -0.0091, 0.0711)
C6: at (-0.2185, -0.1120, 0.0590)
C7: at (-0.1603, -0.0517, -0.0650)
C8: at (-0.0720, -0.1350, -0.1546)
C9: at (0.0210, -0.0512, -0.2307)
N10: at (0.0921, 0.0175, -0.2907)
H11: at (0.3438, 0.1960, 0.1007)
H12: at (0.2548, 0.3318, 0.0123)
H13: at (0.0512, 0.1982, 0.0097)
H14: at (0.2278, -0.0141, 0.1522)
H15: at (0.0336, -0.1504, 0.1608)
H16: at (-0.1406, 0.0898, 0.1018)
H17: at (-0.1908, -0.2140, 0.0818)
H18: at (-0.3192, -0.0850, 0.0868)
H19: at (-0.2212, 0.0208, -0.1171)
H20: at (-0.0135, -0.2055, -0.0957)
H21: at (-0.1319, -0.1927, -0.2251)

Bonds of each atom but hydrogen, with their lengths:
C1: C2 0.1338, H11 0.1082, H12 0.1080
C2: C1 0.1338, C3 0.1453, H13 0.1082
C3: C2 0.1453, C4 0.1342, H14 0.1083
C4: C3 0.1342, C5 0.1485, H15 0.1084
C5: C4 0.1485, C6 0.1504, C7 0.1514, H16 0.1081
C6: C5 0.1504, C7 0.1497, H17 0.1081, H18 0.1079
C7: C5 0.1514, C6 0.1497, C8 0.1509, H19 0.1081
C8: C7 0.1509, C9 0.1465, H20 0.1089, H21 0.1090
C9: C8 0.1465, N10 0.1156
N10: C9 0.1156

Double bonds: C1=C2, C3=C4
Triple bond: C9#N10

C3=C4 Z: C2 and C5 on the same side

SMILES: C=C/C=C\[C@@H]1C[C@@H]1CC#N